## Conformers (computed, isolated molecules, atoms numbered as in the SMILES, hydrogens last, ±0.1 kcal/mol)

### COCC(C)(C)c1ccc2nnccc2c1

conformer	shape	ΔE (kcal/mol)
1	C1-O2-C3-C4 179°; O2-C3-C4-C5 59°; C3-C4-C7-C8 -63°	0.00
2	C1-O2-C3-C4 -178°; O2-C3-C4-C5 173°; C3-C4-C7-C8 -177°	0.32
3	C1-O2-C3-C4 180°; O2-C3-C4-C5 59°; C3-C4-C7-C8 -179°	0.64
4	C1-O2-C3-C4 180°; O2-C3-C4-C5 -55°; C3-C4-C7-C8 -1°	1.12

### OCCBC1CC1

conformer	shape	ΔE (kcal/mol)
1	H8-O1-C2-C3 178°; O1-C2-C3-B4 -60°; C2-C3-B4-C5 130°; C3-B4-C5-C6 -48°	0.00
2	H8-O1-C2-C3 178°; O1-C2-C3-B4 -59°; C2-C3-B4-C5 146°; C3-B4-C5-C6 149°	0.02
3	H8-O1-C2-C3 61°; O1-C2-C3-B4 -60°; C2-C3-B4-C5 -175°; C3-B4-C5-C6 148°	0.14
4	H8-O1-C2-C3 56°; O1-C2-C3-B4 179°; C2-C3-B4-C5 -167°; C3-B4-C5-C6 146°	0.38
5	H8-O1-C2-C3 59°; O1-C2-C3-B4 171°; C2-C3-B4-C5 150°; C3-B4-C5-C6 23°	0.89